**Reaction enthalpies from bond strengths (computed, isolated molecules, 298.15 K, bond dissociation enthalpies in kJ/mol, from a machine-learned potential, ±2 kJ/mol)**

CS(=O)(=O)C1CCC(=O)CC1 + hydrogen peroxide, OO → CS(=O)(=O)O + O=C1CCC(O)CC1: ΔH -273.7 kJ/mol
  broken: S-C in CS(=O)(=O)C1CCC(=O)CC1 297.0, O-O in hydrogen peroxide, OO 209.5
  formed: S-O in CS(=O)(=O)O 378.3, C-O in O=C1CCC(O)CC1 401.9

CSC1CC(C(C)C)CCC1=O + methane, C → CSC1CC(C(C)(C)C)CCC1=O + hydrogen, [H][H]: ΔH 47.5 kJ/mol
  broken: C-H in CSC1CC(C(C)C)CCC1=O 408.0, C-H in methane, C 438.0
  formed: C-C in CSC1CC(C(C)(C)C)CCC1=O 363.1, H-H in hydrogen, [H][H] 435.4

CSC1CC(C(F)(F)F)CCC1=O + hydrogen chloride, Cl → O=C1CCC(C(F)(F)F)CC1Cl + methanethiol, CS: ΔH 31.2 kJ/mol
  broken: C-S in CSC1CC(C(F)(F)F)CCC1=O 272.9, Cl-H in hydrogen chloride, Cl 431.1
  formed: C-Cl in O=C1CCC(C(F)(F)F)CC1Cl 312.5, S-H in methanethiol, CS 360.3